Reaction enthalpies from bond strengths, computed (gas phase, 298.15 K, bond dissociation enthalpies in kcal/mol, from a machine-learned potential, ±0.4 kcal/mol):

SC1C=N1 + chlorine (ClCl) → hydrogen chloride (Cl) + SC1(Cl)C=N1: ΔH -28.3 kcal/mol
  broken: H-C in SC1C=N1 99.0, Cl-Cl in chlorine (ClCl) 57.8
  formed: H-Cl in hydrogen chloride (Cl) 103.0, C-Cl in SC1(Cl)C=N1 82.1